**Bond lengths and angles, calculated (isolated molecules, atoms numbered as in the SMILES, hydrogens last)**

**CC(=O)OCC(C)(C)CN**

bond     length (Å)
C1-C2    1.500
C2=O3    1.207
C2-O4    1.340
O4-C5    1.443
C5-C6    1.525
C6-C7    1.525
C6-C8    1.526
C6-C9    1.534
C9-N10   1.459
C1-H11   1.088
C1-H12   1.084
C1-H13   1.088
C5-H14   1.089
C5-H15   1.088
C7-H16   1.089
C7-H17   1.091
C7-H18   1.091
C8-H19   1.088
C8-H20   1.091
C8-H21   1.091
C9-H22   1.092
C9-H23   1.098
N10-H24  1.012
N10-H25  1.009

angle      value (degrees)
C1-C2-O3   124.8
C1-C2-O4   110.7
O3-C2-O4   124.5
C2-O4-C5   117.8
O4-C5-C6   112.0
C5-C6-C7   110.0
C5-C6-C8   107.0
C5-C6-C9   111.0
C7-C6-C8   109.9
C7-C6-C9   108.8
C8-C6-C9   110.1
C6-C9-N10  112.5

**CC(=O)OCC(C)(C)Cc1ccccc1**

bond     length (Å)
C1-C2    1.500
C2=O3    1.204
C2-O4    1.345
O4-C5    1.438
C5-C6    1.519
C6-C7    1.527
C6-C8    1.527
C6-C9    1.544
C9-C10   1.504
C10:C11  1.395
C11:C12  1.391
C12:C13  1.390
C13:C14  1.390
C14:C15  1.390
C15:C10  1.396
C1-H16   1.084
C1-H17   1.088
C1-H18   1.088
C5-H19   1.090
C5-H20   1.090
C7-H21   1.090
C7-H22   1.091
C7-H23   1.091
C8-H24   1.091
C8-H25   1.089
C8-H26   1.091
C9-H27   1.093
C9-H28   1.091
C11-H29  1.083
C12-H30  1.081
C13-H31  1.081
C14-H32  1.081
C15-H33  1.083

angle       value (degrees)
C1-C2-O3    125.6
C1-C2-O4    110.9
O3-C2-O4    123.5
C2-O4-C5    115.0
O4-C5-C6    108.8
C5-C6-C7    107.0
C5-C6-C8    109.9
C5-C6-C9    111.3
C7-C6-C8    109.4
C7-C6-C9    111.0
C8-C6-C9    108.2
C6-C9-C10   115.3
C9-C10-C11  121.0
C9-C10-C15  120.7

**CC(=O)OCC(C)(C)N(C)C**

bond     length (Å)
C1-C2    1.499
C2=O3    1.204
C2-O4    1.347
O4-C5    1.429
C5-C6    1.530
C6-C7    1.533
C6-C8    1.527
C6-N9    1.476
N9-C10   1.457
N9-C11   1.454
C1-H12   1.084
C1-H13   1.089
C1-H14   1.087
C5-H15   1.086
C5-H16   1.089
C7-H17   1.089
C7-H18   1.090
C7-H19   1.090
C8-H20   1.088
C8-H21   1.090
C8-H22   1.088
C10-H23  1.089
C10-H24  1.099
C10-H25  1.085
C11-H26  1.089
C11-H27  1.101
C11-H28  1.086

angle       value (degrees)
C1-C2-O3    125.2
C1-C2-O4    110.3
O3-C2-O4    124.5
C2-O4-C5    116.9
O4-C5-C6    110.7
C5-C6-C7    107.3
C5-C6-C8    108.0
C5-C6-N9    108.5
C7-C6-C8    109.1
C7-C6-N9    113.8
C8-C6-N9    110.0
C6-N9-C10   113.9
C6-N9-C11   114.4
C10-N9-C11  108.5

**CC(=O)OCC(C)(C)c1ccccc1**

bond     length (Å)
C1-C2    1.499
C2=O3    1.203
C2-O4    1.350
O4-C5    1.433
C5-C6    1.529
C6-C7    1.532
C6-C8    1.526
C6-C9    1.525
C9:C10   1.395
C10:C11  1.393
C11:C12  1.388
C12:C13  1.391
C13:C14  1.388
C14:C9   1.399
C1-H15   1.084
C1-H16   1.089
C1-H17   1.088
C5-H18   1.087
C5-H19   1.090
C7-H20   1.089
C7-H21   1.091
C7-H22   1.089
C8-H23   1.089
C8-H24   1.090
C8-H25   1.090
C10-H26  1.080
C11-H27  1.081
C12-H28  1.081
C13-H29  1.081
C14-H30  1.081

angle       value (degrees)
C1-C2-O3    125.3
C1-C2-O4    110.3
O3-C2-O4    124.4
C2-O4-C5    117.1
O4-C5-C6    109.8
C5-C6-C7    107.3
C5-C6-C8    108.7
C5-C6-C9    109.3
C7-C6-C8    108.8
C7-C6-C9    110.0
C8-C6-C9    112.6
C6-C9-C10   122.4
C6-C9-C14   119.8
C10-C9-C14  117.8